**Conformers of NC(N)CC1CC1 (computed, gas phase, atoms numbered as in the SMILES, hydrogens last, ±0.1 kcal/mol)**

conformer	shape	relative energy (kcal/mol)
1	H8-N1-C2-N3 67°; N1-C2-N3-H11 -60°; N1-C2-C4-C5 180°; C2-C4-C5-C6 -147°	0.00
2	H8-N1-C2-N3 -178°; N1-C2-N3-H11 -69°; N1-C2-C4-C5 173°; C2-C4-C5-C6 -156°	0.04
3	H8-N1-C2-N3 -63°; N1-C2-N3-H11 -55°; N1-C2-C4-C5 180°; C2-C4-C5-C6 -149°	0.14
4	H8-N1-C2-N3 45°; N1-C2-N3-H11 73°; N1-C2-C4-C5 176°; C2-C4-C5-C6 -150°	0.33
5	H8-N1-C2-N3 61°; N1-C2-N3-H11 64°; N1-C2-C4-C5 -63°; C2-C4-C5-C6 -156°	0.36

19
NC(N)CC1CC1 conformer 1, 0.00 kcal/mol
N 1.80 -0.65 -1.80
C 0.83 0.13 -1.06
N -0.14 0.77 -1.95
C 0.10 -0.78 -0.09
C -0.94 -0.07 0.75
C -1.20 -0.53 2.15
C -0.48 0.77 1.91
H 2.38 -0.05 -2.37
H 1.31 -1.27 -2.43
H 1.40 0.87 -0.48
H 0.34 1.39 -2.59
H -0.79 1.34 -1.42
H -0.37 -1.58 -0.66
H 0.84 -1.24 0.57
H -1.81 0.29 0.21
H -0.62 -1.37 2.51
H -2.22 -0.49 2.52
H 0.58 0.79 2.11
H -1.01 1.68 2.13

19
NC(N)CC1CC1 conformer 2, 0.04 kcal/mol
N -1.71 0.76 1.75
C -1.12 -0.10 0.72
N -2.11 -0.53 -0.24
C -0.03 0.69 0.01
C 0.76 -0.14 -0.96
C 2.15 0.27 -1.33
C 1.93 -0.93 -0.45
H -1.00 1.08 2.40
H -2.39 0.24 2.29
H -0.67 -1.01 1.14
H -2.76 -1.18 0.18
H -2.66 0.28 -0.53
H -0.51 1.53 -0.50
H 0.65 1.12 0.75
H 0.17 -0.61 -1.74
H 2.48 0.11 -2.34
H 2.54 1.16 -0.86
H 2.18 -0.84 0.59
H 2.12 -1.91 -0.88

19
NC(N)CC1CC1 conformer 3, 0.14 kcal/mol
N -2.19 1.43 0.65
C -1.00 0.60 0.77
N -1.37 -0.51 1.63
C -0.48 0.05 -0.56
C 0.76 -0.80 -0.42
C 1.77 -0.82 -1.53
C 2.09 -0.12 -0.24
H -2.92 0.89 0.19
H -2.00 2.23 0.07
H -0.22 1.23 1.21
H -1.74 -0.14 2.50
H -0.57 -1.08 1.86
H -1.28 -0.53 -1.03
H -0.25 0.90 -1.21
H 0.63 -1.74 0.10
H 2.28 -1.75 -1.74
H 1.57 -0.21 -2.40
H 2.10 0.96 -0.25
H 2.82 -0.58 0.42

19
NC(N)CC1CC1 conformer 4, 0.33 kcal/mol
N 0.08 -2.42 -1.05
C 0.45 -1.31 -0.19
N 1.90 -1.15 -0.11
C -0.31 -0.07 -0.65
C -0.09 1.13 0.23
C -1.18 2.15 0.36
C -0.88 1.23 1.51
H 0.67 -3.22 -0.83
H 0.26 -2.18 -2.02
H 0.12 -1.56 0.82
H 2.25 -0.76 -0.98
H 2.14 -0.49 0.62
H -0.00 0.16 -1.68
H -1.37 -0.31 -0.68
H 0.92 1.51 0.26
H -0.90 3.19 0.45
H -2.09 1.98 -0.20
H -1.59 0.45 1.72
H -0.40 1.65 2.38